Bond dissociation enthalpy by substituent (calculated, isolated molecules, 298.15 K, ±2 kJ/mol):

| substituent | molecule | product | bond dissociation enthalpy (kJ/mol) |
| --- | --- | --- | --- |
| bromo | BrCCC(Br)Br | [CH2]Br + [CH2]C(Br)Br | 372.9 |
| 4-aminophenyl | Nc1ccc(CCC(Br)Br)cc1 | [CH2]c1ccc(N)cc1 + [CH2]C(Br)Br | 323.7 |
| carboxymethyl | O=C(O)CCCC(Br)Br | [CH2]CC(=O)O + [CH2]C(Br)Br | 373.2 |
| trifluoromethoxy | FC(F)(F)OCCC(Br)Br | [CH2]OC(F)(F)F + [CH2]C(Br)Br | 376.8 |
| allyl | C=CCCCC(Br)Br | [CH2]CC=C + [CH2]C(Br)Br | 374.5 |

| substituent | molecule | product | bond dissociation enthalpy (kJ/mol) |
| --- | --- | --- | --- |
| 4-aminophenyl | Nc1ccc(COC(=S)CC(F)F)cc1 | Nc1ccc(C[O])cc1 + FC(F)C[C]=S | 402.8 |
| H | COC(=S)CC(F)F | C[O] + FC(F)C[C]=S | 401.1 |
| 4-cyanophenyl | N#Cc1ccc(COC(=S)CC(F)F)cc1 | N#Cc1ccc(C[O])cc1 + FC(F)C[C]=S | 398.8 |
| 2-oxopropyl | CC(=O)CCOC(=S)CC(F)F | CC(=O)CC[O] + FC(F)C[C]=S | 403.1 |
| methyl | CCOC(=S)CC(F)F | CC[O] + FC(F)C[C]=S | 402.3 |

| substituent | molecule | product | bond dissociation enthalpy (kJ/mol) |
| --- | --- | --- | --- |
| acetoxy | CC(=O)OCC(C)CS(C)(=O)=O | CC(=O)OC[CH]CS(C)(=O)=O + [CH3] | 366.3 |
| trifluoromethyl | CC(CC(F)(F)F)CS(C)(=O)=O | [CH3] + CS(=O)(=O)C[CH]CC(F)(F)F | 359.8 |
| fluoro | CC(CF)CS(C)(=O)=O | [CH3] + CS(=O)(=O)C[CH]CF | 369.0 |
| formyl | CC(CC=O)CS(C)(=O)=O | [CH3] + CS(=O)(=O)C[CH]CC=O | 367.7 |
| methoxycarbonyl | COC(=O)CC(C)CS(C)(=O)=O | COC(=O)C[CH]CS(C)(=O)=O + [CH3] | 362.4 |